Calculated bond lengths and angles (gas phase, atoms numbered as in the SMILES, hydrogens last):

C=C/C=C(/C)CC#N

bond,length (Å)
C1=C2,1.339
C2-C3,1.453
C3=C4,1.343
C4-C5,1.497
C4-C6,1.510
C6-C7,1.466
C7#N8,1.156
C1-H9,1.082
C1-H10,1.079
C2-H11,1.082
C3-H12,1.085
C5-H13,1.092
C5-H14,1.091
C5-H15,1.087
C6-H16,1.092
C6-H17,1.086

angle,value (degrees)
C1-C2-C3,122.6
C2-C3-C4,127.6
C3-C4-C5,122.0
C3-C4-C6,123.0
C5-C4-C6,115.0
C4-C6-C7,111.5
C6-C7-N8,178.9

C=C/C=C(\C)CC#N

bond,length (Å)
C1=C2,1.339
C2-C3,1.453
C3=C4,1.342
C4-C5,1.498
C4-C6,1.511
C6-C7,1.460
C7#N8,1.156
C1-H9,1.079
C1-H10,1.082
C2-H11,1.082
C3-H12,1.085
C5-H13,1.092
C5-H14,1.085
C5-H15,1.092
C6-H16,1.093
C6-H17,1.093

angle,value (degrees)
C1-C2-C3,122.4
C2-C3-C4,126.3
C3-C4-C5,125.5
C3-C4-C6,121.8
C5-C4-C6,112.7
C4-C6-C7,114.6
C6-C7-N8,179.4

C=C/C=C(/C)CC(C)=O

bond,length (Å)
C1=C2,1.340
C2-C3,1.452
C3=C4,1.345
C4-C5,1.498
C4-C6,1.509
C6-C7,1.522
C7-C8,1.506
C7=O9,1.211
C1-H10,1.080
C1-H11,1.082
C2-H12,1.083
C3-H13,1.085
C5-H14,1.088
C5-H15,1.091
C5-H16,1.092
C6-H17,1.088
C6-H18,1.089
C8-H19,1.091
C8-H20,1.090
C8-H21,1.085

angle,value (degrees)
C1-C2-C3,123.0
C2-C3-C4,126.9
C3-C4-C5,121.5
C3-C4-C6,123.6
C5-C4-C6,114.8
C4-C6-C7,108.5
C6-C7-C8,116.4
C6-C7-O9,121.1
C8-C7-O9,122.4

C=C/C=C(\C)CC(C)=O

bond,length (Å)
C1=C2,1.339
C2-C3,1.452
C3=C4,1.345
C4-C5,1.499
C4-C6,1.510
C6-C7,1.521
C7-C8,1.505
C7=O9,1.211
C1-H10,1.080
C1-H11,1.082
C2-H12,1.082
C3-H13,1.086
C5-H14,1.085
C5-H15,1.090
C5-H16,1.092
C6-H17,1.090
C6-H18,1.090
C8-H19,1.090
C8-H20,1.091
C8-H21,1.085

angle,value (degrees)
C1-C2-C3,122.8
C2-C3-C4,126.7
C3-C4-C5,125.1
C3-C4-C6,119.9
C5-C4-C6,115.0
C4-C6-C7,109.5
C6-C7-C8,116.4
C6-C7-O9,121.3
C8-C7-O9,122.3